A distorted molecule, computed positions (Å) and forces (kcal/mol/Å, ±0.2). Atoms in the order of the SMILES, hydrogens last

O=P(O)(O)OCc1ccc(C(F)(F)F)cc1:

Energy above the relaxed shape: 11.1 kcal/mol

O1: at (-0.016, -3.337, -0.142); force (-64.8, -16.5, -34.8)
P2: at (1.223, -3.132, 0.505); force (74.3, 37.9, 62.5)
O3: at (2.483, -3.834, -0.126); force (-1.8, -4.4, -3.8)
O4: at (1.316, -3.576, 2.047); force (3.4, 4.1, -29.6)
O5: at (1.699, -1.607, 0.611); force (-2.7, -26.9, 5.6)
C6: at (1.645, -0.799, -0.566); force (-36.5, -2.5, -7.3)
C7: at (0.567, 0.270, -0.397); force (39.1, -13.7, -8.2)
C8: at (-0.740, -0.090, -0.489); force (-58.4, -24.4, -1.6)
C9: at (-1.770, 0.861, -0.337); force (76.3, 11.6, 11.7)
C10: at (-1.407, 2.164, -0.044); force (-10.3, 2.3, -17.5)
C11: at (-2.490, 3.224, 0.027); force (49.8, 13.6, 29.0)
F12: at (-2.713, 3.836, -1.125); force (2.1, 5.4, -7.3)
F13: at (-3.621, 2.744, 0.447); force (-28.7, -11.6, 9.1)
F14: at (-2.088, 4.182, 0.940); force (-11.7, -10.6, -20.0)
C15: at (-0.059, 2.507, 0.022); force (-1.7, 64.2, 6.9)
C16: at (0.930, 1.600, -0.165); force (6.8, -33.2, -0.5)
H17: at (2.223, -4.646, -0.572); force (2.7, 0.0, -0.3)
H18: at (0.451, -3.479, 2.435); force (-8.8, 0.1, 8.2)
H19: at (2.588, -0.333, -0.668); force (24.1, 7.9, -4.5)
H20: at (1.426, -1.439, -1.445); force (3.7, 10.6, 8.9)
H21: at (-1.058, -1.152, -0.638); force (14.2, 22.6, 1.0)
H22: at (-2.752, 0.607, -0.342); force (-60.9, -20.1, -5.6)
H23: at (0.235, 3.570, 0.196); force (-10.9, -22.6, -1.7)
H24: at (1.978, 1.841, -0.097); force (0.9, 6.1, -0.1)